Computed bond lengths and angles (gas phase, atoms numbered as in the SMILES, hydrogens last)

C[S@](=O)CC(=O)C[C@@H](O)C=O

| bond | length (Å) |
| --- | --- |
| C1-S2 | 1.788 |
| S2=O3 | 1.495 |
| S2-C4 | 1.814 |
| C4-C5 | 1.522 |
| C5=O6 | 1.212 |
| C5-C7 | 1.509 |
| C7-C8 | 1.535 |
| C8-O9 | 1.401 |
| C8-C10 | 1.520 |
| C10=O11 | 1.209 |
| C1-H12 | 1.089 |
| C1-H13 | 1.087 |
| C1-H14 | 1.086 |
| C4-H15 | 1.090 |
| C4-H16 | 1.088 |
| C7-H17 | 1.092 |
| C7-H18 | 1.087 |
| C8-H19 | 1.096 |
| O9-H20 | 0.971 |
| C10-H21 | 1.101 |

| angle | value (degrees) |
| --- | --- |
| C1-S2-O3 | 106.0 |
| C1-S2-C4 | 99.4 |
| O3-S2-C4 | 106.8 |
| S2-C4-C5 | 112.7 |
| C4-C5-O6 | 119.3 |
| C4-C5-C7 | 119.0 |
| O6-C5-C7 | 121.7 |
| C5-C7-C8 | 115.4 |
| C7-C8-O9 | 114.0 |
| C7-C8-C10 | 113.7 |
| O9-C8-C10 | 111.7 |
| C8-C10-O11 | 123.9 |

N#C[C@]1(C(F)F)[C@@H](NC(=O)Nc2cnccn2)CO[C@H]1Cl

| bond | length (Å) |
| --- | --- |
| N1#C2 | 1.156 |
| C2-C3 | 1.467 |
| C3-C4 | 1.523 |
| C4-F5 | 1.350 |
| C4-F6 | 1.354 |
| C3-C7 | 1.560 |
| C7-N8 | 1.435 |
| N8-C9 | 1.358 |
| C9=O10 | 1.214 |
| C9-N11 | 1.398 |
| N11-C12 | 1.381 |
| C12:C13 | 1.411 |
| C13:N14 | 1.317 |
| N14:C15 | 1.344 |
| C15:C16 | 1.379 |
| C16:N17 | 1.341 |
| C7-C18 | 1.544 |
| C18-O19 | 1.435 |
| O19-C20 | 1.367 |
| C20-Cl21 | 1.823 |
| C20-C3 | 1.540 |
| N17:C12 | 1.326 |
| C4-H22 | 1.085 |
| C7-H23 | 1.086 |
| N8-H24 | 1.015 |
| N11-H25 | 1.006 |
| C13-H26 | 1.084 |
| C15-H27 | 1.080 |
| C16-H28 | 1.081 |
| C18-H29 | 1.089 |
| C18-H30 | 1.085 |
| C20-H31 | 1.083 |

| angle | value (degrees) |
| --- | --- |
| N1-C2-C3 | 178.0 |
| C2-C3-C4 | 109.2 |
| C2-C3-C7 | 109.1 |
| C2-C3-C20 | 106.7 |
| C4-C3-C7 | 114.3 |
| C4-C3-C20 | 115.5 |
| C7-C3-C20 | 101.5 |
| C3-C4-F5 | 109.3 |
| C3-C4-F6 | 109.0 |
| F5-C4-F6 | 107.9 |
| C3-C7-N8 | 113.1 |
| C3-C7-C18 | 102.1 |
| N8-C7-C18 | 112.9 |
| C7-N8-C9 | 120.1 |

C[C@H](Cc1ccncc1)OC(=O)CN(C)C

| bond | length (Å) |
| --- | --- |
| C1-C2 | 1.513 |
| C2-C3 | 1.522 |
| C3-C4 | 1.503 |
| C4:C5 | 1.392 |
| C5:C6 | 1.390 |
| C6:N7 | 1.334 |
| N7:C8 | 1.336 |
| C8:C9 | 1.389 |
| C2-O10 | 1.444 |
| O10-C11 | 1.339 |
| C11=O12 | 1.205 |
| C11-C13 | 1.514 |
| C13-N14 | 1.450 |
| N14-C15 | 1.453 |
| N14-C16 | 1.454 |
| C9:C4 | 1.393 |
| C1-H17 | 1.090 |
| C1-H18 | 1.087 |
| C1-H19 | 1.089 |
| C2-H20 | 1.090 |
| C3-H21 | 1.092 |
| C3-H22 | 1.091 |
| C5-H23 | 1.082 |
| C6-H24 | 1.083 |
| C8-H25 | 1.083 |
| C9-H26 | 1.081 |
| C13-H27 | 1.091 |
| C13-H28 | 1.099 |
| C15-H29 | 1.088 |
| C15-H30 | 1.089 |
| C15-H31 | 1.101 |
| C16-H32 | 1.100 |
| C16-H33 | 1.089 |
| C16-H34 | 1.088 |

| angle | value (degrees) |
| --- | --- |
| C1-C2-C3 | 112.6 |
| C1-C2-O10 | 109.6 |
| C3-C2-O10 | 105.6 |
| C2-C3-C4 | 113.1 |
| C3-C4-C5 | 121.1 |
| C3-C4-C9 | 121.8 |
| C5-C4-C9 | 117.1 |
| C4-C5-C6 | 119.5 |
| C5-C6-N7 | 123.7 |
| C6-N7-C8 | 116.4 |
| N7-C8-C9 | 124.2 |
| C8-C9-C4 | 119.0 |
| C2-O10-C11 | 116.6 |
| O10-C11-O12 | 124.3 |

CC[P@H]c1ccc([N+](=O)[O-])cc1

| bond | length (Å) |
| --- | --- |
| C1-C2 | 1.521 |
| C2-P3 | 1.850 |
| P3-C4 | 1.826 |
| C4:C5 | 1.398 |
| C5:C6 | 1.389 |
| C6:C7 | 1.385 |
| C7-N8 | 1.468 |
| N8=O9 | 1.222 |
| N8-O10 | 1.222 |
| C7:C11 | 1.387 |
| C11:C12 | 1.387 |
| C12:C4 | 1.400 |
| C1-H13 | 1.090 |
| C1-H14 | 1.089 |
| C1-H15 | 1.090 |
| C2-H16 | 1.092 |
| C2-H17 | 1.092 |
| P3-H18 | 1.413 |
| C5-H19 | 1.081 |
| C6-H20 | 1.079 |
| C11-H21 | 1.078 |
| C12-H22 | 1.082 |

| angle | value (degrees) |
| --- | --- |
| C1-C2-P3 | 116.3 |
| C2-P3-C4 | 100.3 |
| P3-C4-C5 | 123.0 |
| P3-C4-C12 | 118.2 |
| C5-C4-C12 | 118.7 |
| C4-C5-C6 | 121.0 |
| C5-C6-C7 | 118.5 |
| C6-C7-N8 | 118.9 |
| C6-C7-C11 | 122.3 |
| N8-C7-C11 | 118.8 |
| C7-N8-O9 | 117.6 |
| C7-N8-O10 | 117.6 |
| O9-N8-O10 | 124.8 |
| C7-C11-C12 | 118.4 |

CP(C)CC[C@H](Br)CO

| bond | length (Å) |
| --- | --- |
| C1-P2 | 1.831 |
| P2-C3 | 1.833 |
| P2-C4 | 1.843 |
| C4-C5 | 1.532 |
| C5-C6 | 1.521 |
| C6-Br7 | 1.963 |
| C6-C8 | 1.522 |
| C8-O9 | 1.412 |
| C1-H10 | 1.091 |
| C1-H11 | 1.089 |
| C1-H12 | 1.089 |
| C3-H13 | 1.089 |
| C3-H14 | 1.091 |
| C3-H15 | 1.089 |
| C4-H16 | 1.093 |
| C4-H17 | 1.093 |
| C5-H18 | 1.094 |
| C5-H19 | 1.089 |
| C6-H20 | 1.087 |
| C8-H21 | 1.093 |
| C8-H22 | 1.088 |
| O9-H23 | 0.967 |

| angle | value (degrees) |
| --- | --- |
| C1-P2-C3 | 100.0 |
| C1-P2-C4 | 99.8 |
| C3-P2-C4 | 99.9 |
| P2-C4-C5 | 113.1 |
| C4-C5-C6 | 115.2 |
| C5-C6-Br7 | 110.0 |
| C5-C6-C8 | 116.1 |
| Br7-C6-C8 | 106.7 |
| C6-C8-O9 | 110.7 |

C[C@@H]1C[C@@H](C(=O)NC2CCCC2)C1

| bond | length (Å) |
| --- | --- |
| C1-C2 | 1.517 |
| C2-C3 | 1.546 |
| C3-C4 | 1.549 |
| C4-C5 | 1.507 |
| C5=O6 | 1.222 |
| C5-N7 | 1.357 |
| N7-C8 | 1.446 |
| C8-C9 | 1.527 |
| C9-C10 | 1.528 |
| C10-C11 | 1.549 |
| C11-C12 | 1.542 |
| C4-C13 | 1.549 |
| C13-C2 | 1.547 |
| C12-C8 | 1.526 |
| C1-H14 | 1.090 |
| C1-H15 | 1.090 |
| C1-H16 | 1.092 |
| C2-H17 | 1.089 |
| C3-H18 | 1.088 |
| C3-H19 | 1.089 |
| C4-H20 | 1.090 |
| N7-H21 | 1.004 |
| C8-H22 | 1.092 |
| C9-H23 | 1.093 |
| C9-H24 | 1.087 |
| C10-H25 | 1.088 |
| C10-H26 | 1.090 |
| C11-H27 | 1.088 |
| C11-H28 | 1.088 |
| C12-H29 | 1.094 |
| C12-H30 | 1.088 |
| C13-H31 | 1.088 |
| C13-H32 | 1.089 |

| angle | value (degrees) |
| --- | --- |
| C1-C2-C3 | 113.3 |
| C1-C2-C13 | 113.3 |
| C3-C2-C13 | 88.0 |
| C2-C3-C4 | 89.2 |
| C3-C4-C5 | 115.8 |
| C3-C4-C13 | 87.8 |
| C5-C4-C13 | 116.1 |
| C4-C5-O6 | 121.9 |
| C4-C5-N7 | 116.0 |
| O6-C5-N7 | 122.1 |
| C5-N7-C8 | 122.1 |
| N7-C8-C9 | 115.4 |
| N7-C8-C12 | 112.3 |
| C9-C8-C12 | 103.1 |